**Interaction energies of C=CCC(O)O and Cl, O···Cl (computed, isolated molecules, molecules kept rigid in the shapes that they have in contact, zero with the same shapes far apart, machine-learned potential, ±0.4 kJ/mol)**

distance (Å): energy (kJ/mol)
- 2.72: -9
- 2.92: -25
- 3.12: -29
- 3.32: -27
- 3.52: -23
- 3.82: -17
- 4.12: -11
- 4.62: -6
- 5.12: -3
- 6.12: -1
- 7.12: 0
- 9.12: 0